A relaxed molecule: computed positions (Å); atoms in the order of the SMILES, hydrogens last

28
C10H16O2
C -2.171 0.818 0.300
C -1.084 1.172 1.310
C -1.683 1.504 2.672
C -0.083 0.051 1.430
C 1.332 0.343 1.810
C 1.005 -0.076 0.390
C 1.399 -1.418 -0.061
C 1.738 -1.768 -1.306
C 1.781 -0.810 -2.473
C 0.402 -0.648 -3.052
O -0.342 0.273 -2.840
O 0.055 -1.697 -3.827
H -2.709 -0.076 0.625
H -1.745 0.624 -0.683
H -2.896 1.628 0.210
H -0.545 2.053 0.944
H -2.231 0.646 3.065
H -2.380 2.339 2.598
H -0.907 1.766 3.391
H -0.492 -0.888 1.790
H 1.864 -0.369 2.422
H 1.604 1.377 1.967
H 1.008 0.707 -0.355
H 1.395 -2.191 0.701
H 1.969 -2.802 -1.516
H 2.123 0.174 -2.166
H 2.446 -1.193 -3.244
H -0.854 -1.537 -4.107

Bonds of each atom but hydrogen, with their lengths:
C1: C2 1.525, H13 1.093, H14 1.089, H15 1.091
C2: C1 1.525, C3 1.524, C4 1.508, H16 1.096
C3: C2 1.524, H17 1.091, H18 1.090, H19 1.090
C4: C2 1.508, C5 1.494, C6 1.510, H20 1.086
C5: C4 1.494, C6 1.516, H21 1.079, H22 1.081
C6: C4 1.510, C5 1.516, C7 1.470, H23 1.081
C7: C6 1.470, C8 1.337, H24 1.085
C8: C7 1.337, C9 1.510, H25 1.080
C9: C8 1.510, C10 1.504, H26 1.086, H27 1.088
C10: C9 1.504, O11 1.203, O12 1.350
O11: C10 1.203
O12: C10 1.350, H28 0.965

Double bonds: C7=C8, C10=O11

SMILES: CC(C)[C@@H]1C[C@H]1/C=C\CC(=O)O